## Reaction energies (calculated, isolated molecules, 298.15 K, from a machine-learned potential, ±0.8 kcal/mol)

reaction: type; ΔH (kcal/mol)
CC(C)C(N)C(=O)OCC(=O)O + chlorine (ClCl) = CC(C)C(N)(Cl)C(=O)OCC(=O)O + hydrogen chloride (Cl): chlorination of a saturated carbon; -30.9